Bond dissociation enthalpies of O=C1OC(c2ccccc2)CC1[N+](=O)[O-], calculated (isolated molecules, 298.15 K, ±0.6 kcal/mol)

| bond | radicals formed | bond dissociation enthalpy (kcal/mol) |
| --- | --- | --- |
| C-C | O=C1O[CH]CC1[N+](=O)[O-] + [c]1ccccc1 (phenyl radical) | 102.7 |
| C-H | O=C1O[C](c2ccccc2)CC1[N+](=O)[O-] + [H] (hydrogen atom) | 86.4 |
| C-H | O=C1OC(c2[c]cccc2)CC1[N+](=O)[O-] + [H] (hydrogen atom) | 112.9 |
| C-H | O=C1OC(c2c[c]ccc2)CC1[N+](=O)[O-] + [H] (hydrogen atom) | 113.1 |
| C-H | O=C1OC(c2cc[c]cc2)CC1[N+](=O)[O-] + [H] (hydrogen atom) | 113.2 |
| C-H | O=C1OC(c2ccccc2)[CH]C1[N+](=O)[O-] + [H] (hydrogen atom) | 99.9 |
| C-H | O=C1OC(c2ccccc2)C[C]1[N+](=O)[O-] + [H] (hydrogen atom) | 97.2 |
| C-N | O=C1[CH]CC(c2ccccc2)O1 + O=[N+][O-] | 51.2 |